Computed conformers of CC(C)COC(=O)/C=C\S (gas phase, atoms numbered as in the SMILES, hydrogens last, from a machine-learned potential, ±0.4 kJ/mol)

conformer: shape | energy above the lowest (kJ/mol)
- 1: C1-C2-C4-O5 179°; C2-C4-O5-C6 -83°; C4-O5-C6-O7 -1°; O5-C6-C8-C9 179°; C8-C9-S10-H22 0° | 0.0
- 2: C1-C2-C4-O5 62°; C2-C4-O5-C6 -179°; C4-O5-C6-O7 0°; O5-C6-C8-C9 180°; C8-C9-S10-H22 0° | 0.1
- 3: C1-C2-C4-O5 63°; C2-C4-O5-C6 -176°; C4-O5-C6-O7 0°; O5-C6-C8-C9 -178°; C8-C9-S10-H22 -1° | 1.4
- 4: C1-C2-C4-O5 -61°; C2-C4-O5-C6 -104°; C4-O5-C6-O7 -1°; O5-C6-C8-C9 -179°; C8-C9-S10-H22 0° | 2.8
- 5: C1-C2-C4-O5 -179°; C2-C4-O5-C6 83°; C4-O5-C6-O7 1°; O5-C6-C8-C9 -180°; C8-C9-S10-H22 180° | 6.5